Computed conformers (gas phase, atoms numbered as in the SMILES, hydrogens last, machine-learned potential, ±0.004 eV)

C=Cc1cc(C(C)C)no1:

conformer: shape | ΔE (eV)
- 1: C1-C2-C3-C4 -180°; C4-C5-C6-C7 -61° | 0.000
- 2: C1-C2-C3-C4 0°; C4-C5-C6-C7 62° | 0.036
- 3: C1-C2-C3-C4 -180°; C4-C5-C6-C7 119° | 0.045
- 4: C1-C2-C3-C4 0°; C4-C5-C6-C7 118° | 0.078

FC(F)c1cscn1:

- 1: F1-C2-C4-C5 -58° | 0.000
- 2: F1-C2-C4-C5 -121° | 0.053

C=CC[C@H]1C=C[C@H](C(C)(C)C)C=C1:

- 1: C1-C2-C3-C4 119°; C2-C3-C4-C5 171°; C6-C7-C8-C9 177° | 0.000
- 2: C1-C2-C3-C4 -124°; C2-C3-C4-C5 -64°; C6-C7-C8-C9 59° | 0.016
- 3: C1-C2-C3-C4 116°; C2-C3-C4-C5 64°; C6-C7-C8-C9 59° | 0.032
- 4: C1-C2-C3-C4 8°; C2-C3-C4-C5 70°; C6-C7-C8-C9 -63° | 0.043
- 5: C1-C2-C3-C4 0°; C2-C3-C4-C5 -64°; C6-C7-C8-C9 -63° | 0.083

C/N=C(/CC(=O)O)C(=O)OC:

- 1: N2-C3-C4-C5 124°; C3-C4-C5-O6 3°; C4-C5-O7-H17 180°; N2-C3-C8-O9 -29°; C3-C8-O10-C11 176° | 0.000
- 2: N2-C3-C4-C5 -8°; C3-C4-C5-O6 -172°; C4-C5-O7-H17 -3°; N2-C3-C8-O9 43°; C3-C8-O10-C11 -179°; hydrogen bond O7-H···N2 1.72 Å | 0.012
- 3: N2-C3-C4-C5 -125°; C3-C4-C5-O6 -5°; C4-C5-O7-H17 179°; N2-C3-C8-O9 -134°; C3-C8-O10-C11 176° | 0.015
- 4: N2-C3-C4-C5 -114°; C3-C4-C5-O6 165°; C4-C5-O7-H17 -180°; N2-C3-C8-O9 32°; C3-C8-O10-C11 -178° | 0.064
- 5: N2-C3-C4-C5 125°; C3-C4-C5-O6 169°; C4-C5-O7-H17 -179°; N2-C3-C8-O9 139°; C3-C8-O10-C11 -177° | 0.091

C/N=C(\CC(=O)O)C(=O)OC:

- 1: N2-C3-C4-C5 90°; C3-C4-C5-O6 -112°; C4-C5-O7-H17 -4°; N2-C3-C8-O9 -156°; C3-C8-O10-C11 -178°; hydrogen bond O7-H···O9 1.83 Å | 0.000
- 2: N2-C3-C4-C5 90°; C3-C4-C5-O6 -113°; C4-C5-O7-H17 -3°; N2-C3-C8-O9 -155°; C3-C8-O10-C11 -177°; hydrogen bond O7-H···O9 1.83 Å | 0.003
- 3: N2-C3-C4-C5 88°; C3-C4-C5-O6 -19°; C4-C5-O7-H17 179°; N2-C3-C8-O9 -169°; C3-C8-O10-C11 -178° | 0.035
- 4: N2-C3-C4-C5 102°; C3-C4-C5-O6 -19°; C4-C5-O7-H17 179°; N2-C3-C8-O9 -177°; C3-C8-O10-C11 -179° | 0.036
- 5: N2-C3-C4-C5 -111°; C3-C4-C5-O6 20°; C4-C5-O7-H17 -179°; N2-C3-C8-O9 -175°; C3-C8-O10-C11 179° | 0.037

NC[C@@H](CO)Cc1nnccc1[C@@H](O)CO:

- 1: H17-N1-C2-C3 175°; N1-C2-C3-C4 -70°; C2-C3-C4-O5 64°; C3-C4-O5-H24 74°; C2-C3-C6-C7 62°; hydrogen bond N1-H···O5 2.16 Å; hydrogen bond O14-H···N1 1.79 Å; hydrogen bond O16-H···O14 2.17 Å | 0.000
- 2: H17-N1-C2-C3 -172°; N1-C2-C3-C4 64°; C2-C3-C4-O5 69°; C3-C4-O5-H24 -160°; C2-C3-C6-C7 176°; hydrogen bond O14-H···O16 2.21 Å | 0.115
- 3: H17-N1-C2-C3 -169°; N1-C2-C3-C4 64°; C2-C3-C4-O5 71°; C3-C4-O5-H24 -162°; C2-C3-C6-C7 -174°; hydrogen bond O14-H···O5 1.83 Å | 0.123
- 4: H17-N1-C2-C3 -168°; N1-C2-C3-C4 -59°; C2-C3-C4-O5 -50°; C3-C4-O5-H24 -172°; C2-C3-C6-C7 58°; hydrogen bond O14-H···N1 1.80 Å | 0.127